Acidities (calculated, isolated molecules, 298.15 K, ±2 kJ/mol)

**NC(=O)CC(=O)NCC1CC1**

ion formed: atom; deprotonation enthalpy (kJ/mol)
- NC(=O)CC(=O)[N-]CC1CC1: N; 1448
- [NH-]C(=O)CC(=O)NCC1CC1: N; 1454
- NC(=O)[CH-]C(=O)NCC1CC1: C; 1460

**CC(C)(C)NC(=O)O**

- CC(C)(C)NC(=O)[O-]: O; 1452
- CC(C)(C)[N-]C(=O)O: N; 1495

**CC(=O)NCNC(=O)C(CN)CC1CC1**

- CC(=O)NC[N-]C(=O)C(CN)CC1CC1: N; 1448
- CC(=O)[N-]CNC(=O)C(CN)CC1CC1: N; 1465
- CC(=O)NCNC(=O)[C-](CN)CC1CC1: C; 1522
- [CH2-]C(=O)NCNC(=O)C(CN)CC1CC1: C; 1525

**CC(=O)NN1CCN(C#N)CC1**

- CC(=O)[N-]N1CCN(C#N)CC1: N; 1443
- [CH2-]C(=O)NN1CCN(C#N)CC1: C; 1522

**O=C(NCC1CC1)OC[N+](=O)[O-]**

- O=C([N-]CC1CC1)OC[N+](=O)[O-]: N; 1452
- O=C(NCC1CC1)O[CH-][N+](=O)[O-]: C; 1483

**CCN(O)c1nnsn1**

- CCN([O-])c1nnsn1: O; 1463

**CC(C)(C)CC(=O)OCC(=O)O**

- CC(C)(C)CC(=O)OCC(=O)[O-]: O; 1399
- CC(C)(C)[CH-]C(=O)OCC(=O)O: C; 1455
- CC(C)(C)CC(=O)O[CH-]C(=O)O: C; 1518